Calculated proton affinities (isolated molecules, 298.15 K, ±0.02 eV)

COC(=O)C1CCCC(C(C)C)N1:

ion formed: atom | proton affinity (eV)
COC(=O)C1CCCC(C(C)C)[NH2+]1: N | 10.109
COC(=[OH+])C1CCCC(C(C)C)N1: O | 9.188

O=C(O)C1CSC(F)S1:

OC(=[OH+])C1CSC(F)S1: O | 8.438
O=C(O)C1C[SH+]C(F)S1: S | 8.253
O=C(O)C1CSC(F)[SH+]1: S | 8.212
O=C([OH2+])C1CSC(F)S1: O | 7.650

NC(=O)CC[SiH3]:

NC(=[OH+])CC[SiH3]: O | 9.094